Computed conformers of C(=N\c1ncncn1)/C1CCCC1 (isolated molecules, atoms numbered as in the SMILES, hydrogens last, from a machine-learned potential, ±0.1 kcal/mol)

conformer,shape,ΔE (kcal/mol)
1,C1-N2-C3-N4 134°; N2-C1-C9-C10 -5°,0.00
2,C1-N2-C3-N4 136°; N2-C1-C9-C10 119°,0.01
3,C1-N2-C3-N4 133°; N2-C1-C9-C10 5°,0.10
4,C1-N2-C3-N4 -50°; N2-C1-C9-C10 108°,0.23
5,C1-N2-C3-N4 134°; N2-C1-C9-C10 1°,0.60